Electron affinities of radicals, calculated (gas phase, 298.15 K, ±0.02 eV)

radical: anion; electron affinity (eV)
O=C([CH]F)NCF: O=C([CH-]F)NCF; 1.777
O=C([CH]F)NCCO: O=C([CH-]F)NCCO; 1.904
O=C([CH]F)NC[N+](=O)[O-]: O=C([CH-]F)NC[N+](=O)[O-]; 2.053
[O]CCNC(=O)CF: O=C(CF)NCC[O-]; 2.527
O=C(CF)[N]CCO: O=C(CF)[N-]CCO; 3.349
O=C(CF)[N]CF: O=C(CF)[N-]CF; 3.360
O=C(CF)[N]C[N+](=O)[O-]: O=C(CF)[N-]C[N+](=O)[O-]; 3.757